Geometry and vibrations of O=C(Cc1ccc(Oc2ncsn2)cc1)c1cccc2nc[nH]c12, C17H12N4O2S (computed, gas phase, Å, at the energy minimum)

Frequencies (harmonic, cm-1): 7, 15, 22, 40, 46, 56, 103, 134, 150, 170, 223, 238, 266, 293, 304, 327, 385, 400, 418, 428, 463, 482, 490, 504, 563, 577, 591, 612, 628, 629, 648, 663, 688, 699, 722, 747, 750, 758, 806, 831, 839, 844, 859, 860, 865, 880, 885, 891, 925, 942, 952, 957, 975, 983, 985, 1022, 1038, 1077, 1082, 1117, 1131, 1177, 1186, 1209, 1221, 1243, 1245, 1270, 1296, 1298, 1309, 1322, 1337, 1352, 1358, 1385, 1420, 1450, 1452, 1468, 1480, 1525, 1533, 1539, 1553, 1638, 1642, 1654, 1658, 1703, 3060, 3114, 3173, 3181, 3193, 3206, 3210, 3211, 3214, 3233, 3255, 3646
Zero-point energy: 697.5 kJ/mol
Entropy at 298.15 K (vibrations below 60 cm^-1 counted as 60): 592.8 J/(mol K)
Rotational constants (GHz): 0.398, 0.110, 0.096

36
O=C(Cc1ccc(Oc2ncsn2)cc1)c1cccc2nc[nH]c12 C17H12N4O2S
O 2.0778 0.1053 -2.8840
C 1.8678 0.5428 -1.7601
C 2.6215 -0.0198 -0.5731
C 1.7413 -0.9167 0.2668
C 0.9603 -1.9021 -0.3352
C 0.1439 -2.7263 0.4303
C 0.1178 -2.5606 1.8037
O -0.6550 -3.4450 2.5514
C -1.7217 -2.9428 3.1858
N -2.4355 -3.8293 3.9402
C -3.4336 -3.1705 4.4630
S -3.4475 -1.5254 4.0149
N -2.0884 -1.6885 3.0973
C 0.8938 -1.6003 2.4309
C 1.6993 -0.7787 1.6533
C 0.8586 1.5959 -1.5504
C 0.5315 2.1402 -0.3085
C -0.4451 3.1354 -0.1756
C -1.1340 3.6282 -1.2761
C -0.8289 3.1009 -2.5296
N -1.3588 3.4005 -3.7753
C -0.7184 2.6108 -4.5955
N 0.2031 1.8070 -3.9816
C 0.1514 2.1024 -2.6476
H 3.4641 -0.5787 -0.9782
H 3.0111 0.7920 0.0413
H 0.9868 -2.0256 -1.4100
H -0.4677 -3.4919 -0.0242
H -4.1706 -3.6211 5.1093
H 0.8583 -1.4934 3.5051
H 2.3060 -0.0217 2.1336
H 1.0271 1.7768 0.5800
H -0.6669 3.5205 0.8088
H -1.8882 4.3948 -1.1729
H -0.8768 2.5702 -5.6600
H 0.8156 1.1147 -4.3777